## Computed tautomers (isolated molecules, 298.15 K, ±0.6 kcal/mol)

tautomer A: tautomer B | ΔH (A to B) (kcal/mol) | ΔG (A to B) (kcal/mol)
- COC(C=C(N)O)=NCOC(C)=O: COC(CC(N)=O)=NCOC(C)=O | -11.7 | -11.6
- COC(CC(=N)O)=NCOC(C)=O: COC(CC(N)=O)=NCOC(C)=O | -15.3 | -15.2
- C=C(O)OCN=C(CC(=N)O)OC: COC(CC(N)=O)=NCOC(C)=O | -41.5 | -41.9
- COC(=CC(N)=O)NCOC(C)=O: COC(CC(N)=O)=NCOC(C)=O | -1.6 | -1.4
- CNc1ccn[nH]1: CNc1cc[nH]n1 | -2.2 | -2.2
- CN=C1CC=NN1: CNc1cc[nH]n1 | -14.3 | -14.1
- CNC1=NN=CC1: CNc1cc[nH]n1 | -14.0 | -13.7
- CN=c1cc[nH][nH]1: CNc1cc[nH]n1 | -21.0 | -21.3
- OC(=CC1CO1)ON=CC1CCC1: O=C(CC1CO1)ON=CC1CCC1 | -19.2 | -19.5